Calculated reaction thermochemistry (gas phase, 298.15 K, ±0.7 kcal/mol):

reaction                                                                   type                                             reaction enthalpy (kcal/mol)  ΔG (kcal/mol)  log10 K
ONc1cnc2[nH]ccc2c1 + O[N+](=O)[O-] ⇌ O=[N+]([O-])c1c[nH]c2ncc(NO)cc12 + O  nitration of the aromatic ring with nitric acid  -31.0                         -29.4          21.6
CC(CS)Cc1ccccc1 + ClCl ⇌ CC(CS)Cc1ccccc1Cl + Cl                            chlorination of the aromatic ring                -30.2                         -29.5          21.6
Cc1ccc(C2C=C2)cc1 + Cl ⇌ Cc1ccc(C2CC2Cl)cc1                                addition of hydrogen chloride to the C=C bond    -39.3                         -28.2          20.7
NC1CC(NO)Cc2ccnnc2S1 + ClCl ⇌ NC1CC(NO)Cc2cc(Cl)nnc2S1 + Cl                chlorination of the aromatic ring                -29.3                         -28.5          20.9
[N-]=[N+]=CCC(O)CCO ⇌ [N-]=[N+]=CCC(O)CC=O + [H][H]                        loss of hydrogen from the alcohol                16.8                          8.2            -6.0
CCC(Br)c1ccc(C(F)(F)F)cc1 ⇌ CC=Cc1ccc(C(F)(F)F)cc1 + Br                    loss of hydrogen bromide                         13.8                          2.5            -1.8
CSCC(F)(F)F + ClCl ⇌ CSC(Cl)C(F)(F)F + Cl                                  chlorination of a saturated carbon               -23.8                         -23.0          16.8
CCC(=S)OC + ClCl ⇌ COC(=S)C(C)Cl + Cl                                      chlorination of a saturated carbon               -27.7                         -26.9          19.7